Conformers (computed, gas phase, atoms numbered as in the SMILES, hydrogens last, machine-learned potential, ±0.4 kJ/mol):

O[C@H](c1nnns1)[C@H]1CCNCO1

| conformer | shape | ΔE (kJ/mol) |
| --- | --- | --- |
| 1 | H14-O1-C2-C3 -16°; O1-C2-C3-N4 13°; O1-C2-C8-C9 62°; C2 on C8 equatorial; hydrogen bond O1-H···N4 2.10 Å | 0.0 |
| 2 | H14-O1-C2-C3 161°; O1-C2-C3-N4 167°; O1-C2-C8-C9 -171°; C2 on C8 equatorial; hydrogen bond O1-H···O13 2.07 Å | 0.2 |
| 3 | H14-O1-C2-C3 85°; O1-C2-C3-N4 -175°; O1-C2-C8-C9 -68°; hydrogen bond O1-H···O13 2.11 Å | 11.4 |
| 4 | H14-O1-C2-C3 165°; O1-C2-C3-N4 163°; O1-C2-C8-C9 -175°; hydrogen bond O1-H···O13 2.14 Å | 12.2 |

O[C@H](c1nnon1)[C@H]1CC[C@H]2NC[C@H]3CCO[C@H]3[C@H]2C1

| conformer | shape | ΔE (kJ/mol) |
| --- | --- | --- |
| 1 | H21-O1-C2-C3 65°; O1-C2-C3-N4 -58°; O1-C2-C8-C9 -179°; C2 on C8 equatorial; N12 on C11 axial; C18 on C19 equatorial; C10 on C11 equatorial; C15 on C14 axial; O17 on C18 equatorial; C20 on C19 axial | 0.0 |
| 2 | H21-O1-C2-C3 56°; O1-C2-C3-N4 -36°; O1-C2-C8-C9 -61°; C2 on C8 equatorial; N12 on C11 axial; C18 on C19 equatorial; C10 on C11 equatorial; C15 on C14 axial; O17 on C18 equatorial; C20 on C19 axial | 2.1 |
| 3 | H21-O1-C2-C3 -64°; O1-C2-C3-N4 -46°; O1-C2-C8-C9 60°; C2 on C8 equatorial; N12 on C11 axial; C18 on C19 equatorial; C10 on C11 equatorial; C15 on C14 axial; O17 on C18 equatorial; C20 on C19 axial | 4.7 |
| 4 | H21-O1-C2-C3 178°; O1-C2-C3-N4 116°; O1-C2-C8-C9 177°; C2 on C8 equatorial; N12 on C11 axial; C18 on C19 equatorial; C10 on C11 equatorial; C15 on C14 axial; O17 on C18 equatorial; C20 on C19 axial | 9.1 |
| 5 | H21-O1-C2-C3 178°; O1-C2-C3-N4 -40°; O1-C2-C8-C9 -64°; C2 on C8 equatorial; N12 on C11 axial; C18 on C19 equatorial; C10 on C11 equatorial; C15 on C14 axial; O17 on C18 equatorial; C20 on C19 axial | 10.1 |

O[C@H](c1nnon1)[C@H]1CC[C@H]2NC[C@@H]3CCO[C@H]3[C@@H]2C1

| conformer | shape | ΔE (kJ/mol) |
| --- | --- | --- |
| 1 | H21-O1-C2-C3 -71°; O1-C2-C3-N4 -67°; O1-C2-C8-C9 176°; C2 on C8 axial; N12 on C11 equatorial; C18 on C19 equatorial; C10 on C11 equatorial; C15 on C14 equatorial; O17 on C18 equatorial; C20 on C19 equatorial | 0.0 |
| 2 | H21-O1-C2-C3 -180°; O1-C2-C3-N4 -67°; O1-C2-C8-C9 179°; C2 on C8 axial; N12 on C11 equatorial; C18 on C19 equatorial; C10 on C11 equatorial; C15 on C14 equatorial; O17 on C18 equatorial; C20 on C19 equatorial | 3.8 |
| 3 | H21-O1-C2-C3 -36°; O1-C2-C3-N4 -175°; O1-C2-C8-C9 -63°; C2 on C8 axial; N12 on C11 equatorial; C18 on C19 equatorial; C10 on C11 equatorial; C15 on C14 equatorial; O17 on C18 equatorial; C20 on C19 equatorial | 6.4 |
| 4 | H21-O1-C2-C3 -176°; O1-C2-C3-N4 118°; O1-C2-C8-C9 180°; C2 on C8 axial; N12 on C11 equatorial; C18 on C19 equatorial; C10 on C11 equatorial; C15 on C14 equatorial; O17 on C18 equatorial; C20 on C19 equatorial | 8.0 |
| 5 | H21-O1-C2-C3 43°; O1-C2-C3-N4 -29°; O1-C2-C8-C9 -62°; C2 on C8 axial; N12 on C11 equatorial; C18 on C19 equatorial; C10 on C11 equatorial; C15 on C14 equatorial; O17 on C18 equatorial; C20 on C19 equatorial | 8.5 |

O[C@H](c1nnon1)[C@H]1CC[C@@H]2NC[C@H]3CCO[C@H]3[C@@H]2C1

| conformer | shape | ΔE (kJ/mol) |
| --- | --- | --- |
| 1 | H21-O1-C2-C3 57°; O1-C2-C3-N4 138°; O1-C2-C8-C9 178°; C2 on C8 axial; N12 on C11 axial; C18 on C19 equatorial; C10 on C11 equatorial; C15 on C14 equatorial; O17 on C18 axial; C20 on C19 axial | 0.0 |
| 2 | H21-O1-C2-C3 -43°; O1-C2-C3-N4 159°; O1-C2-C8-C9 180°; C2 on C8 axial; N12 on C11 axial; C18 on C19 equatorial; C10 on C11 equatorial; C15 on C14 equatorial; O17 on C18 axial; C20 on C19 axial | 2.8 |
| 3 | H21-O1-C2-C3 -150°; O1-C2-C3-N4 83°; O1-C2-C8-C9 -175°; C2 on C8 axial; N12 on C11 axial; C18 on C19 equatorial; C10 on C11 equatorial; C15 on C14 equatorial; O17 on C18 axial; C20 on C19 axial | 6.6 |
| 4 | H21-O1-C2-C3 33°; O1-C2-C3-N4 167°; O1-C2-C8-C9 -66°; C2 on C8 axial; N12 on C11 axial; C18 on C19 equatorial; C10 on C11 equatorial; C15 on C14 equatorial; O17 on C18 axial; C20 on C19 axial | 7.3 |
| 5 | H21-O1-C2-C3 -67°; O1-C2-C3-N4 -71°; O1-C2-C8-C9 176° | 8.4 |

O[C@H](c1nnsn1)[C@H]1CCC[C@H]2CNC[C@]21OC(F)(F)F

| conformer | shape | ΔE (kJ/mol) |
| --- | --- | --- |
| 1 | H22-O1-C2-C3 0°; O1-C2-C3-N4 169°; O1-C2-C8-C9 -60°; C15-C16-O17-C18 -147°; C16-O17-C18-F19 -43°; C2 on C8 equatorial; C13 on C12 equatorial; C15 on C16 axial; O17 on C16 equatorial; hydrogen bond O1-H···N7 2.14 Å | 0.0 |
| 2 | H22-O1-C2-C3 10°; O1-C2-C3-N4 -15°; O1-C2-C8-C9 -58°; C15-C16-O17-C18 -148°; C16-O17-C18-F19 79°; C2 on C8 equatorial; C13 on C12 equatorial; C15 on C16 axial; O17 on C16 equatorial; hydrogen bond O1-H···N4 2.09 Å | 0.1 |
| 3 | H22-O1-C2-C3 48°; O1-C2-C3-N4 -48°; O1-C2-C8-C9 70°; C15-C16-O17-C18 175°; C16-O17-C18-F19 39°; C2 on C8 equatorial; C13 on C12 equatorial; C15 on C16 axial; O17 on C16 equatorial | 17.0 |

O[C@H](c1nnsn1)[C@H]1CCC[C@H]2CNC[C@@]21OC(F)(F)F

| conformer | shape | ΔE (kJ/mol) |
| --- | --- | --- |
| 1 | H22-O1-C2-C3 -73°; O1-C2-C3-N4 -76°; O1-C2-C8-C9 177°; C15-C16-O17-C18 -23°; C16-O17-C18-F19 69°; C2 on C8 equatorial; C13 on C12 equatorial; C15 on C16 equatorial; O17 on C16 axial | 0.0 |
| 2 | H22-O1-C2-C3 35°; O1-C2-C3-N4 -14°; O1-C2-C8-C9 -57°; C15-C16-O17-C18 -19°; C16-O17-C18-F19 -173°; C2 on C8 equatorial; C13 on C12 equatorial; C15 on C16 equatorial; O17 on C16 axial | 9.1 |
| 3 | H22-O1-C2-C3 51°; O1-C2-C3-N4 -53°; O1-C2-C8-C9 178°; C15-C16-O17-C18 25°; C16-O17-C18-F19 -54°; C2 on C8 equatorial; C13 on C12 equatorial; C15 on C16 equatorial; O17 on C16 axial | 9.5 |
| 4 | H22-O1-C2-C3 -64°; O1-C2-C3-N4 75°; O1-C2-C8-C9 -173°; C15-C16-O17-C18 51°; C16-O17-C18-F19 -163°; C2 on C8 equatorial; C13 on C12 equatorial; C15 on C16 equatorial; O17 on C16 axial | 14.8 |